**Conformers (calculated, isolated molecules, atoms numbered as in the SMILES, hydrogens last, ±0.1 kcal/mol)**

CN[C@@]12CCC[C@H]1CN[C@H](Br)O2:

conformer	shape	relative energy (kcal/mol)
1	C1-N2-C3-C4 66°	0.00
2	C1-N2-C3-C4 171°	3.35
3	C1-N2-C3-C4 61°	4.46
4	C1-N2-C3-C4 63°; N2 on C3 axial; C4 on C3 equatorial; C6 on C7 equatorial; Br11 on C10 equatorial	6.17
5	C1-N2-C3-C4 76°; N2 on C3 axial; C4 on C3 equatorial; C6 on C7 equatorial; Br11 on C10 equatorial	7.46

CN[C@@]12CCCC[C@@]13CN[C@H]3COCC2:

conformer	shape	relative energy (kcal/mol)
1	C1-N2-C3-C4 59°; N2 on C3 equatorial; C15 on C3 axial; C9 on C8 axial; C11 on C8 equatorial; hydrogen bond N2-H···O13 2.19 Å	0.00
2	C1-N2-C3-C4 170°; N2 on C3 axial; C15 on C3 equatorial; C9 on C8 equatorial; C11 on C8 axial	1.44
3	C1-N2-C3-C4 60°	3.30
4	C1-N2-C3-C4 59°	5.05
5	C1-N2-C3-C4 -36°	5.40

CN[C@@]12CCCC[C@@H]1CC[C@@H](C(=O)O)C2:

conformer	shape	relative energy (kcal/mol)
1	C1-N2-C3-C4 -65°; C10-C11-C12-O13 174°; C11-C12-O14-H34 -177°; N2 on C3 equatorial; C15 on C3 axial; C9 on C8 equatorial; N2 on C3 axial; C4 on C3 equatorial; C7 on C8 axial; C12 on C11 axial	0.00
2	C1-N2-C3-C4 60°; C10-C11-C12-O13 103°; C11-C12-O14-H34 178°; N2 on C3 axial; C15 on C3 equatorial; C9 on C8 axial; N2 on C3 equatorial; C4 on C3 axial; C7 on C8 equatorial; C12 on C11 equatorial	0.16
3	C1-N2-C3-C4 59°; C10-C11-C12-O13 7°; C11-C12-O14-H34 179°; N2 on C3 equatorial; C15 on C3 axial; C9 on C8 equatorial; N2 on C3 axial; C4 on C3 equatorial; C7 on C8 axial; C12 on C11 axial	0.85
4	C1-N2-C3-C4 -167°; C10-C11-C12-O13 96°; C11-C12-O14-H34 177°; N2 on C3 axial; C15 on C3 equatorial; C9 on C8 axial; N2 on C3 equatorial; C4 on C3 axial; C7 on C8 equatorial; C12 on C11 equatorial	0.98
5	C1-N2-C3-C4 59°; C10-C11-C12-O13 -179°; C11-C12-O14-H34 -177°; N2 on C3 equatorial; C15 on C3 axial; C9 on C8 equatorial; N2 on C3 axial; C4 on C3 equatorial; C7 on C8 axial; C12 on C11 axial	1.99

CN[C@@]12CCCC[C@@H]1CC[C@H](C(=O)O)C2:

conformer	shape	relative energy (kcal/mol)
1	C1-N2-C3-C4 -67°; C10-C11-C12-O13 -111°; C11-C12-O14-H34 -179°; N2 on C3 equatorial; C15 on C3 axial; C9 on C8 equatorial; N2 on C3 axial; C4 on C3 equatorial; C7 on C8 axial; C12 on C11 equatorial	0.00
2	C1-N2-C3-C4 -67°; C10-C11-C12-O13 -14°; C11-C12-O14-H34 178°; N2 on C3 equatorial; C15 on C3 axial; C9 on C8 equatorial; N2 on C3 axial; C4 on C3 equatorial; C7 on C8 axial; C12 on C11 equatorial	0.08
3	C1-N2-C3-C4 70°; C10-C11-C12-O13 123°; C11-C12-O14-H34 -179°; N2 on C3 equatorial; C15 on C3 axial; C9 on C8 equatorial; N2 on C3 axial; C4 on C3 equatorial; C7 on C8 axial; C12 on C11 equatorial	1.41
4	C1-N2-C3-C4 -67°; C10-C11-C12-O13 -108°; C11-C12-O14-H34 2°; N2 on C3 equatorial; C15 on C3 axial; C9 on C8 equatorial; N2 on C3 axial; C4 on C3 equatorial; C7 on C8 axial; C12 on C11 equatorial	4.42
5	C1-N2-C3-C4 -70°; C10-C11-C12-O13 -29°; C11-C12-O14-H34 -5°; N2 on C3 equatorial; C15 on C3 axial; C9 on C8 equatorial; N2 on C3 axial; C4 on C3 equatorial; C7 on C8 axial; C12 on C11 equatorial	4.62

CN[C@@]12CCCC[C@H]1CC[C@H](C(=O)O)C2:

conformer	shape	relative energy (kcal/mol)
1	C1-N2-C3-C4 67°; C10-C11-C12-O13 -19°; C11-C12-O14-H34 178°; N2 on C3 axial; C15 on C3 equatorial; C9 on C8 equatorial; N2 on C3 axial; C4 on C3 equatorial; C7 on C8 equatorial; C12 on C11 equatorial	0.00
2	C1-N2-C3-C4 58°; C10-C11-C12-O13 109°; C11-C12-O14-H34 179°; N2 on C3 axial; C15 on C3 equatorial; C9 on C8 equatorial; N2 on C3 axial; C4 on C3 equatorial; C7 on C8 equatorial; C12 on C11 equatorial	0.37
3	C1-N2-C3-C4 50°; C10-C11-C12-O13 -25°; C11-C12-O14-H34 -5°; N2 on C3 axial; C15 on C3 equatorial; C9 on C8 equatorial; N2 on C3 axial; C4 on C3 equatorial; C7 on C8 equatorial; C12 on C11 equatorial	4.20
4	C1-N2-C3-C4 68°; C10-C11-C12-O13 -20°; C11-C12-O14-H34 -2°; N2 on C3 axial; C15 on C3 equatorial; C9 on C8 equatorial; N2 on C3 axial; C4 on C3 equatorial; C7 on C8 equatorial; C12 on C11 equatorial	5.06
5	C1-N2-C3-C4 -34°; C10-C11-C12-O13 -14°; C11-C12-O14-H34 179°; N2 on C3 axial; C15 on C3 equatorial; C9 on C8 equatorial; N2 on C3 axial; C4 on C3 equatorial; C7 on C8 equatorial; C12 on C11 equatorial	5.52

CN[C@@]12CCCNC[C@@H]1CSC[C@H]2C(=O)O:

conformer	shape	relative energy (kcal/mol)
1	C1-N2-C3-C4 -51°; C12-C13-C14-O15 -94°; C13-C14-O16-H36 9°; N2 on C3 axial; C4 on C3 equatorial; C8 on C9 axial; C14 on C13 equatorial; hydrogen bond O16-H···N2 1.74 Å	0.00
2	C1-N2-C3-C4 -58°; C12-C13-C14-O15 97°; C13-C14-O16-H36 177°; N2 on C3 axial; C4 on C3 equatorial; C8 on C9 axial; C14 on C13 equatorial; hydrogen bond N2-H···O15 2.11 Å	1.57
3	C1-N2-C3-C4 -60°; C12-C13-C14-O15 74°; C13-C14-O16-H36 177°; N2 on C3 axial; C4 on C3 equatorial; C8 on C9 axial; C14 on C13 equatorial; hydrogen bond N2-H···O15 2.12 Å	1.80
4	C1-N2-C3-C4 -61°; C12-C13-C14-O15 20°; C13-C14-O16-H36 180°; N2 on C3 axial; C4 on C3 equatorial; C8 on C9 axial; C14 on C13 equatorial	3.38
5	C1-N2-C3-C4 -58°; C12-C13-C14-O15 -157°; C13-C14-O16-H36 180°; N2 on C3 axial; C4 on C3 equatorial; C8 on C9 axial; C14 on C13 equatorial	4.32